Electron affinities of radicals (calculated, isolated molecules, 298.15 K, ±0.03 eV)

radical                              anion                                 electron affinity (eV)
CCOC(OC1=N[N]C(COC#N)=N1)C1CCNC1     CCOC(Oc1n[n-]c(COC#N)n1)C1CCNC1       3.680
CCOC(Oc1n[nH]c(COC#N)n1)C1CC[N]C1    CCOC(Oc1n[nH]c(COC#N)n1)C1CC[N-]C1    0.829
CCOC1(B([O])O)CC(CBr)CC(C(F)(F)F)C1  CCOC1(B([O-])O)CC(CBr)CC(C(F)(F)F)C1  3.539